Bonds broken and formed (computed, isolated molecules, 298.15 K, bond dissociation enthalpies in kJ/mol, from a machine-learned potential, ±1.8 kJ/mol):

O=[N+]([O-])C(F)Cl + ammonia, N → NC(F)[N+](=O)[O-] + hydrogen chloride, Cl
Broken: C-Cl in O=[N+]([O-])C(F)Cl 328, N-H in ammonia, N 449
Formed: C-N in NC(F)[N+](=O)[O-] 398, Cl-H in hydrogen chloride, Cl 431
ΔH = 777 - 829 = -52 kJ/mol